Calculated acidities (isolated molecules, 298.15 K, from a machine-learned potential, ±1.9 kJ/mol)

**NC(=O)CC=NCF**

| ion formed | atom | deprotonation enthalpy (kJ/mol) |
| --- | --- | --- |
| NC(=O)[CH-]C=NCF | C | 1425.3 |
| [NH-]C(=O)CC=NCF | N | 1485.1 |

**NC(=O)CC=NCO**

| ion formed | atom | deprotonation enthalpy (kJ/mol) |
| --- | --- | --- |
| NC(=O)[CH-]C=NCO | C | 1428.0 |
| [NH-]C(=O)CC=NCO | N | 1447.3 |
| NC(=O)CC=NC[O-] | O | 1460.8 |

**NC(=O)CC=NCS**

| ion formed | atom | deprotonation enthalpy (kJ/mol) |
| --- | --- | --- |
| NC(=O)CC=NC[S-] | S | 1409.6 |
| NC(=O)[CH-]C=NCS | C | 1428.4 |
| [NH-]C(=O)CC=NCS | N | 1479.5 |

**NC(=O)CC=NCc1ccccc1**

| ion formed | atom | deprotonation enthalpy (kJ/mol) |
| --- | --- | --- |
| NC(=O)[CH-]C=NCc1ccccc1 | C | 1453.3 |
| [NH-]C(=O)CC=NCc1ccccc1 | N | 1486.2 |

**NC(=O)CN=CCC(=O)O**

| ion formed | atom | deprotonation enthalpy (kJ/mol) |
| --- | --- | --- |
| NC(=O)CN=CCC(=O)[O-] | O | 1396.4 |
| NC(=O)CN=C[CH-]C(=O)O | C | 1399.6 |
| [NH-]C(=O)CN=CCC(=O)O | N | 1439.2 |
| NC(=O)[CH-]N=CCC(=O)O | C | 1441.6 |

**NC(=O)CN=CCC(F)(F)F**

| ion formed | atom | deprotonation enthalpy (kJ/mol) |
| --- | --- | --- |
| NC(=O)[CH-]N=CCC(F)(F)F | C | 1466.8 |
| [NH-]C(=O)CN=CCC(F)(F)F | N | 1480.4 |

**NC(=O)CN=CCC1CC1**

| ion formed | atom | deprotonation enthalpy (kJ/mol) |
| --- | --- | --- |
| NC(=O)[CH-]N=CCC1CC1 | C | 1504.3 |
| [NH-]C(=O)CN=CCC1CC1 | N | 1512.9 |

**NCC=NCC(F)(F)F**

| ion formed | atom | deprotonation enthalpy (kJ/mol) |
| --- | --- | --- |
| [NH-]CC=NCC(F)(F)F | N | 1598.6 |

**NCC=NCC(N)=O**

| ion formed | atom | deprotonation enthalpy (kJ/mol) |
| --- | --- | --- |
| NCC=N[CH-]C(N)=O | C | 1495.8 |
| [NH-]C(=O)CN=CCN | N | 1501.1 |
| [NH-]CC=NCC(N)=O | N | 1575.6 |

**NCC=NCC1CC1**

| ion formed | atom | deprotonation enthalpy (kJ/mol) |
| --- | --- | --- |
| [NH-]CC=NCC1CC1 | N | 1627.9 |

**NCC=NCCN**

| ion formed | atom | deprotonation enthalpy (kJ/mol) |
| --- | --- | --- |
| [NH-]CC=NCCN | N | 1621.7 |
| [NH-]CCN=CCN | N | 1621.8 |

**NCC=NCCO**

| ion formed | atom | deprotonation enthalpy (kJ/mol) |
| --- | --- | --- |
| NCC=NCC[O-] | O | 1540.9 |
| [NH-]CC=NCCO | N | 1612.4 |